Computed geometry (isolated molecules, Å, at the energy minimum):

26
C10H12N2O2
N -4.25 0.12 -0.49
C 1.57 1.57 1.32
H 0.88 -1.13 -2.26
H 0.06 1.84 -0.17
N 3.33 1.10 2.97
H 2.39 -1.73 -0.52
H -3.80 0.31 0.39
C 2.16 -0.81 -0.00
C 0.85 1.20 0.19
O 4.19 0.33 3.36
H -4.09 -1.18 -2.10
H 3.67 -1.09 1.52
O 3.04 2.16 3.51
C -1.01 -0.93 -1.29
C 0.33 -0.38 -1.69
C -3.51 -0.92 -1.21
C -2.18 -0.38 -1.63
H -2.20 0.52 -2.24
H -1.00 -1.81 -0.67
H 1.36 2.49 1.85
H -3.36 -1.84 -0.64
H 0.19 0.48 -2.34
C 2.57 0.72 1.77
H -5.19 -0.20 -0.28
C 1.14 0.01 -0.49
C 2.88 -0.46 1.13
SMILES: NC/C=C/Cc1ccc([N+](=O)[O-])cc1

24
C13H10O
H -0.29 -3.33 -1.36
O 2.19 2.43 -1.14
C -2.16 -0.69 0.74
H -1.08 2.36 -1.01
C -2.19 -2.70 -0.58
C -0.02 2.24 -0.86
C 1.97 1.59 -0.09
C 3.08 1.02 0.57
C -0.01 0.58 1.17
H 0.95 -1.44 -0.35
H 0.97 3.48 -2.43
C 0.97 2.81 -1.59
C 0.63 1.44 0.13
C -0.79 -0.57 0.56
H -2.73 -3.52 -1.03
H -3.93 -1.83 0.32
H -2.69 0.05 1.34
C 4.01 0.52 1.15
C -0.82 -2.59 -0.77
H 4.84 0.08 1.65
H 0.76 0.19 1.83
H -0.69 1.18 1.78
C -2.86 -1.75 0.17
C -0.12 -1.53 -0.20
SMILES: C#Cc1occc1Cc1ccccc1

33
C11H21P
H -1.75 -0.34 -1.26
H 3.57 -0.79 -3.07
C -0.27 0.49 0.04
H -1.57 2.42 1.57
C 2.95 -1.07 -2.22
H 0.78 1.54 1.59
H 0.93 -2.61 -0.09
C -1.54 -0.34 -0.19
C -1.09 -1.76 0.17
H 1.79 2.39 -1.28
C -2.50 0.53 2.00
H -2.28 -0.37 2.57
H -0.97 -1.87 1.25
H 3.13 1.38 -0.70
C 2.48 1.59 -1.55
H -3.40 0.97 2.45
H 1.70 -0.41 0.27
P 1.54 0.11 -2.08
C -2.78 0.18 0.54
H -1.79 -2.52 -0.16
H -1.15 1.78 3.15
H -3.12 1.09 0.03
H -0.32 1.41 -0.55
H -3.59 -0.54 0.47
H 3.10 1.95 -2.38
C -0.08 0.87 1.51
H 3.56 -1.07 -1.32
C -1.33 1.50 2.11
C 0.27 -1.86 -0.53
H 2.57 -2.08 -2.40
H 0.18 -0.03 2.08
C 0.88 -0.43 -0.45
H 0.11 -2.13 -1.58
SMILES: CP(C)[C@@H]1CC[C@H]2CCCC[C@H]21

26
C11H13FO
H 1.45 0.21 1.37
C -0.83 -2.23 -1.44
C 0.74 -0.70 -0.43
H -1.10 0.11 1.85
H 2.37 -3.22 -2.04
H -0.00 -3.89 -2.51
H 0.40 2.09 2.55
F 3.03 -1.15 -0.68
H 1.93 1.04 -0.09
C 1.53 -2.64 -1.68
C 0.26 2.55 1.57
H -2.54 -0.91 0.13
H -0.58 4.18 2.23
H -2.12 0.35 -1.01
H 1.20 3.03 1.28
C 0.21 -3.00 -1.93
C -0.58 -1.08 -0.69
C -0.08 1.48 0.55
O -0.80 3.49 1.60
C -1.73 -0.24 -0.18
C 1.75 -1.50 -0.93
H -0.28 1.98 -0.40
C -1.33 0.69 0.95
C 1.09 0.53 0.38
H -1.85 -2.52 -1.63
H -2.14 1.37 1.19
SMILES: OC[C@@H]1CCc2cccc(F)c2C1

22
C5H11FN2O2S
O 0.57 -0.69 -2.08
C -1.35 0.68 0.08
H 1.04 0.65 1.70
H 2.39 2.09 -1.74
O -0.03 1.67 -2.57
N 1.02 0.18 0.81
C 0.14 0.94 -0.07
C -0.83 -1.42 1.33
N 2.24 1.09 -1.81
H -1.06 -2.48 1.41
H 1.27 -1.61 1.80
H -1.90 1.14 -0.74
C 0.64 -1.22 1.00
H -1.53 -1.28 -0.71
H 0.31 2.00 0.10
H -1.06 -0.96 2.30
C -1.70 -0.78 0.25
H -2.76 -0.86 0.49
S 0.66 0.70 -1.79
H 0.88 -1.77 0.09
F -1.72 1.36 1.25
H 2.77 0.57 -1.12
SMILES: NS(=O)(=O)[C@@H]1NCCC[C@H]1F

14
C4H7ClO2
H -0.98 -2.12 -1.39
O 0.17 1.78 -1.01
H 1.02 -1.86 0.08
H -1.49 -1.60 0.22
C 0.52 -0.98 -0.33
C 0.61 0.13 0.69
O -0.39 2.24 1.11
H 0.07 -0.11 1.60
H -0.64 3.07 0.69
C 0.12 1.46 0.14
Cl 2.31 0.41 1.19
H 1.06 -0.67 -1.22
H -1.43 -0.44 -1.11
C -0.93 -1.30 -0.67
SMILES: CC[C@@H](Cl)C(=O)O